Calculated bonds broken and formed (isolated molecules, 298.15 K, bond dissociation enthalpies in kcal/mol, ±0.6 kcal/mol)

COCC=C=CC[Si](C)(C)C + chlorine (ClCl) -> C[Si](C)(C)CCl + COCC=C=CCl
Broken: C-C in COCC=C=CC[Si](C)(C)C 78.9, Cl-Cl in chlorine (ClCl) 57.8
Formed: C-Cl in C[Si](C)(C)CCl 81.8, C-Cl in COCC=C=CCl 71.3
ΔH = 136.7 - 153.1 = -16.4 kcal/mol

COCC=C=CCc1ccco1 + hydrogen bromide (Br) -> BrCc1ccco1 + C=C=CCOC
Broken: C-C in COCC=C=CCc1ccco1 64.0, Br-H in hydrogen bromide (Br) 87.2
Formed: C-Br in BrCc1ccco1 54.5, C-H in C=C=CCOC 90.5
ΔH = 151.2 - 145.0 = 6.2 kcal/mol